Bonds broken and formed (computed, gas phase, 298.15 K, bond dissociation enthalpies in kJ/mol, from a machine-learned potential, ±1.9 kJ/mol)

NNc1cc[nH]n1 + F → NF + Nc1cc[nH]n1: ΔH 126.6 kJ/mol
  broken: N-N in NNc1cc[nH]n1 227.3, F-H in F 570.3
  formed: N-F in NF 291.8, N-H in Nc1cc[nH]n1 379.2